Computed bond dissociation enthalpy by substituent (gas phase, 298.15 K, from a machine-learned potential, ±0.6 kcal/mol)

substituent: molecule; product; bond dissociation enthalpy (kcal/mol)
mercapto: CC(=O)C(S)NC(=O)c1ccccc1; CC(=O)C(S)NC(=O)c1[c]cccc1 + [H]; 109.6
aminomethyl: CC(=O)C(CN)NC(=O)c1ccccc1; CC(=O)C(CN)NC(=O)c1[c]cccc1 + [H]; 111.0
tert-butyl: CC(=O)C(NC(=O)c1ccccc1)C(C)(C)C; CC(=O)C(NC(=O)c1[c]cccc1)C(C)(C)C + [H]; 111.0
bromo: CC(=O)C(Br)NC(=O)c1ccccc1; CC(=O)C(Br)NC(=O)c1[c]cccc1 + [H]; 111.1
acetoxy: CC(=O)OC(NC(=O)c1ccccc1)C(C)=O; CC(=O)OC(NC(=O)c1[c]cccc1)C(C)=O + [H]; 111.2
fluoro: CC(=O)C(F)NC(=O)c1ccccc1; CC(=O)C(F)NC(=O)c1[c]cccc1 + [H]; 111.2
ethynyl: C#CC(NC(=O)c1ccccc1)C(C)=O; C#CC(NC(=O)c1[c]cccc1)C(C)=O + [H]; 111.3
dimethylamino: CC(=O)C(NC(=O)c1ccccc1)N(C)C; CC(=O)C(NC(=O)c1[c]cccc1)N(C)C + [H]; 111.3
carbamoyl: CC(=O)C(NC(=O)c1ccccc1)C(N)=O; CC(=O)C(NC(=O)c1[c]cccc1)C(N)=O + [H]; 111.4
methoxycarbonyl: COC(=O)C(NC(=O)c1ccccc1)C(C)=O; COC(=O)C(NC(=O)c1[c]cccc1)C(C)=O + [H]; 111.4
methylsulfonyl: CC(=O)C(NC(=O)c1ccccc1)S(C)(=O)=O; CC(=O)C(NC(=O)c1[c]cccc1)S(C)(=O)=O + [H]; 111.5
cyclopropyl: CC(=O)C(NC(=O)c1ccccc1)C1CC1; CC(=O)C(NC(=O)c1[c]cccc1)C1CC1 + [H]; 111.8

bromo: NCCCCBr; [CH2]CN + [CH2]CBr; 87.9
tert-butyl: CC(C)(C)CCCCN; [CH2]CC(C)(C)C + [CH2]CN; 88.2
mercapto: NCCCCS; [CH2]CN + [CH2]CS; 88.4
ethyl: CCCCCCN; [CH2]CCC + [CH2]CN; 88.7
amino: NCCCCN; [CH2]CN + [CH2]CN; 89.0
vinyl: C=CCCCCN; [CH2]CC=C + [CH2]CN; 89.3
methoxycarbonyl: COC(=O)CCCCN; [CH2]CC(=O)OC + [CH2]CN; 89.5
phenyl: NCCCCc1ccccc1; [CH2]CN + [CH2]Cc1ccccc1; 89.7
methoxy: COCCCCN; [CH2]COC + [CH2]CN; 90.0
fluoro: NCCCCF; [CH2]CN + [CH2]CF; 90.2
trifluoromethyl: NCCCCC(F)(F)F; [CH2]CN + [CH2]CC(F)(F)F; 90.2
hydroxymethyl: NCCCCCO; [CH2]CN + [CH2]CCO; 90.7

aminomethyl: NCCCCCOS(=O)(=O)O; NCCC[CH]COS(=O)(=O)O + [H]; 94.8
carbamoyl: NC(=O)CCCCOS(=O)(=O)O; NC(=O)CC[CH]COS(=O)(=O)O + [H]; 97.1
phenyl: O=S(=O)(O)OCCCCc1ccccc1; O=S(=O)(O)OC[CH]CCc1ccccc1 + [H]; 98.1
methylsulfonyl: CS(=O)(=O)CCCCOS(=O)(=O)O; CS(=O)(=O)CC[CH]COS(=O)(=O)O + [H]; 99.4
cyano: N#CCCCCOS(=O)(=O)O; N#CCC[CH]COS(=O)(=O)O + [H]; 99.4
bromo: O=S(=O)(O)OCCCCBr; O=S(=O)(O)OC[CH]CCBr + [H]; 99.5
acetyl: CC(=O)CCCCOS(=O)(=O)O; CC(=O)CC[CH]COS(=O)(=O)O + [H]; 99.7
H: CCCCOS(=O)(=O)O; CC[CH]COS(=O)(=O)O + [H]; 99.8